Conformers (computed, gas phase, atoms numbered as in the SMILES, hydrogens last, machine-learned potential, ±0.4 kJ/mol):

O=S(=O)(Nc1ccccc1)c1cc(C[C@H](O)CO)ccc1O:

| conformer | shape | energy above the lowest (kJ/mol) |
| --- | --- | --- |
| 1 | O1-S2-N4-C5 171°; S2-N4-C5-C6 -116°; O1-S2-C11-C12 156°; C12-C13-C14-C15 102°; C13-C14-C15-O16 65°; hydrogen bond O22-H···O1 1.82 Å | 0.0 |
| 2 | O1-S2-N4-C5 -59°; S2-N4-C5-C6 -100°; O1-S2-C11-C12 -163°; C12-C13-C14-C15 96°; C13-C14-C15-O16 66°; hydrogen bond O22-H···O1 1.81 Å | 9.9 |
| 3 | O1-S2-N4-C5 169°; S2-N4-C5-C6 -105°; O1-S2-C11-C12 -31°; C12-C13-C14-C15 104°; C13-C14-C15-O16 65°; hydrogen bond O22-H···O3 1.80 Å | 11.2 |
| 4 | O1-S2-N4-C5 168°; S2-N4-C5-C6 -109°; O1-S2-C11-C12 156°; C12-C13-C14-C15 -96°; C13-C14-C15-O16 -69°; hydrogen bond O22-H···O1 1.83 Å | 12.2 |
| 5 | O1-S2-N4-C5 172°; S2-N4-C5-C6 81°; O1-S2-C11-C12 -29°; C12-C13-C14-C15 99°; C13-C14-C15-O16 64°; hydrogen bond O16-H···O18 2.10 Å; hydrogen bond O22-H···O3 1.81 Å | 12.8 |

O=S(=O)(Nc1ccccc1)c1ccc2ccccc2c1:

| conformer | shape | energy above the lowest (kJ/mol) |
| --- | --- | --- |
| 1 | O1-S2-N4-C5 58°; S2-N4-C5-C6 113°; O1-S2-C11-C12 160° | 0.0 |
| 2 | O1-S2-N4-C5 169°; S2-N4-C5-C6 68°; O1-S2-C11-C12 -28° | 0.1 |
| 3 | O1-S2-N4-C5 -169°; S2-N4-C5-C6 114°; O1-S2-C11-C12 -165° | 1.3 |

O=S(=O)(Nc1ccccc1)c1ccc2cccnc2c1:

| conformer | shape | energy above the lowest (kJ/mol) |
| --- | --- | --- |
| 1 | O1-S2-N4-C5 170°; S2-N4-C5-C6 66°; O1-S2-C11-C12 162° | 0.0 |
| 2 | O1-S2-N4-C5 60°; S2-N4-C5-C6 -63°; O1-S2-C11-C12 161° | 0.0 |
| 3 | O1-S2-N4-C5 58°; S2-N4-C5-C6 -65°; O1-S2-C11-C12 159° | 0.1 |
| 4 | O1-S2-N4-C5 -62°; S2-N4-C5-C6 63°; O1-S2-C11-C12 -161° | 0.1 |